# Computed binding of pairs of molecules (isolated molecules, best geometry found, against the relaxed molecules far apart, ±0.1 kcal/mol)

pair: energy gained on contact (kcal/mol)
O=CC#[N+][O-] with c1ccncc1: 6.4
Br[C@@H]1CCN1 with CC(C)=O: 6.8
C[S@@](=O)CO with NC=O: 7.3
C[C@@H](CN)CCl with NC=O: 8.0
N#C[C@@H]1C=N1 with F: 8.3
C[N+](C)(C)C with CNC(C)=O: 19.8

17
O=CC#[N+][O-] and c1ccncc1, energy gained on contact 6.4 kcal/mol
O 2.926 -1.383 0.595
C 2.224 -0.968 1.480
C 2.254 0.417 1.948
N 1.813 1.384 2.437
O 1.446 2.424 2.907
H 1.519 -1.599 2.030
C -1.855 0.211 -1.932
C -2.079 0.733 -0.665
C -1.182 0.425 0.349
N -0.108 -0.351 0.169
C 0.101 -0.842 -1.055
C -0.741 -0.593 -2.132
H -2.531 0.429 -2.745
H -2.929 1.368 -0.461
H -1.324 0.818 1.347
H 0.987 -1.455 -1.172
H -0.522 -1.018 -3.100

21
Br[C@@H]1CCN1 and CC(C)=O, energy gained on contact 6.8 kcal/mol
Br 1.448 -1.337 0.045
C -0.045 -1.474 1.470
C -0.780 -2.800 1.266
C -1.809 -1.945 0.490
N -1.217 -0.772 1.154
H 0.514 -1.211 2.359
H -0.252 -3.580 0.731
H -1.182 -3.174 2.205
H -2.862 -2.102 0.709
H -1.638 -1.964 -0.588
H -1.196 0.141 0.717
C 0.834 1.717 -2.306
C 0.304 1.885 -0.911
C 1.264 2.411 0.119
O -0.842 1.593 -0.628
H 0.018 1.531 -2.997
H 1.409 2.588 -2.616
H 1.509 0.858 -2.305
H 2.175 1.814 0.112
H 0.809 2.384 1.105
H 1.537 3.437 -0.131

17
C[S@@](=O)CO and NC=O, energy gained on contact 7.3 kcal/mol
C 1.180 0.958 0.329
S 1.317 -0.313 -0.924
O 0.040 -1.100 -0.858
C 1.000 0.755 -2.372
O -0.320 1.184 -2.334
H 1.127 0.449 1.288
H 0.275 1.534 0.147
H 2.067 1.587 0.287
H 1.669 1.613 -2.343
H 1.222 0.130 -3.240
H -0.846 0.406 -2.092
N -1.021 -1.702 1.801
C -1.828 -0.714 2.242
O -2.340 -0.662 3.341
H -0.885 -2.504 2.390
H -0.683 -1.697 0.849
H -1.973 0.076 1.489